Conformers, computed (isolated molecules, atoms numbered as in the SMILES, hydrogens last, ±0.4 kJ/mol)

C=COCC(=C)SC

conformer: shape | relative energy (kJ/mol)
1: C1-C2-O3-C4 0°; C2-O3-C4-C5 -177°; O3-C4-C5-C6 -123°; C4-C5-S7-C8 31° | 0.0
2: C1-C2-O3-C4 0°; C2-O3-C4-C5 74°; O3-C4-C5-C6 -137°; C4-C5-S7-C8 39° | 0.5
3: C1-C2-O3-C4 1°; C2-O3-C4-C5 179°; O3-C4-C5-C6 8°; C4-C5-S7-C8 67° | 0.6
4: C1-C2-O3-C4 6°; C2-O3-C4-C5 -82°; O3-C4-C5-C6 -6°; C4-C5-S7-C8 50° | 1.9
5: C1-C2-O3-C4 5°; C2-O3-C4-C5 -82°; O3-C4-C5-C6 -11°; C4-C5-S7-C8 -70° | 1.9

CCc1cccc(C(=O)OCCO)c1

1: C1-C2-C3-C4 -88°; C6-C7-C8-O9 179°; C7-C8-O10-C11 176°; C8-O10-C11-C12 73°; O10-C11-C12-O13 -93°; hydrogen bond O13-H···O9 1.91 Å | 0.0
2: C1-C2-C3-C4 -89°; C6-C7-C8-O9 -3°; C7-C8-O10-C11 175°; C8-O10-C11-C12 74°; O10-C11-C12-O13 -93°; hydrogen bond O13-H···O9 1.91 Å | 0.3
3: C1-C2-C3-C4 -89°; C6-C7-C8-O9 1°; C7-C8-O10-C11 -176°; C8-O10-C11-C12 -74°; O10-C11-C12-O13 93°; hydrogen bond O13-H···O9 1.91 Å | 0.4
4: C1-C2-C3-C4 89°; C6-C7-C8-O9 2°; C7-C8-O10-C11 180°; C8-O10-C11-C12 -179°; O10-C11-C12-O13 64° | 2.3
5: C1-C2-C3-C4 -84°; C6-C7-C8-O9 179°; C7-C8-O10-C11 -180°; C8-O10-C11-C12 87°; O10-C11-C12-O13 62° | 2.6

COCC[C@H](O)OC(C)=O

1: C1-O2-C3-C4 180°; O2-C3-C4-C5 179°; C3-C4-C5-O6 56°; C4-C5-O6-H19 172°; C4-C5-O7-C8 -175°; hydrogen bond O6-H···O10 2.12 Å | 0.0
2: C1-O2-C3-C4 -78°; O2-C3-C4-C5 -61°; C3-C4-C5-O6 61°; C4-C5-O6-H19 -40°; C4-C5-O7-C8 -83°; hydrogen bond O6-H···O2 1.93 Å | 5.8
3: C1-O2-C3-C4 -80°; O2-C3-C4-C5 -179°; C3-C4-C5-O6 53°; C4-C5-O6-H19 172°; C4-C5-O7-C8 -176°; hydrogen bond O6-H···O10 2.13 Å | 6.0
4: C1-O2-C3-C4 -76°; O2-C3-C4-C5 -179°; C3-C4-C5-O6 -177°; C4-C5-O6-H19 173°; C4-C5-O7-C8 -176°; hydrogen bond O6-H···O10 2.13 Å | 6.2
5: C1-O2-C3-C4 -69°; O2-C3-C4-C5 -57°; C3-C4-C5-O6 -160°; C4-C5-O6-H19 173°; C4-C5-O7-C8 -173°; hydrogen bond O6-H···O10 2.16 Å | 6.5

CO/C=C/P(C)C

1: C1-O2-C3-C4 0°; C3-C4-P5-C6 -130° | 0.0
2: C1-O2-C3-C4 175°; C3-C4-P5-C6 -129° | 9.1
3: C1-O2-C3-C4 0°; C3-C4-P5-C6 -51° | 14.0
4: C1-O2-C3-C4 173°; C3-C4-P5-C6 14° | 17.5